Geometry and vibrations, computed (gas phase, Å, at the energy minimum)

CO/C=C/[C@]1(C)CC[C@@](CCl)(C(=O)OCOC(F)F)CC1, C14H21ClF2O4:

Frequencies (harmonic, cm-1): 17, 27, 37, 55, 58, 62, 66, 88, 120, 124, 142, 170, 199, 204, 248, 262, 269, 286, 292, 298, 308, 354, 365, 383, 401, 412, 419, 458, 470, 492, 514, 522, 548, 595, 643, 672, 698, 762, 770, 776, 791, 795, 828, 860, 921, 934, 962, 971, 976, 982, 997, 1007, 1025, 1037, 1061, 1064, 1079, 1098, 1129, 1146, 1158, 1167, 1182, 1184, 1206, 1209, 1218, 1229, 1249, 1265, 1270, 1296, 1314, 1322, 1338, 1344, 1351, 1356, 1369, 1372, 1392, 1404, 1405, 1418, 1428, 1456, 1476, 1478, 1488, 1492, 1498, 1502, 1511, 1516, 1517, 1519, 1520, 1705, 1817, 3018, 3021, 3025, 3036, 3040, 3065, 3070, 3076, 3084, 3086, 3108, 3110, 3111, 3112, 3127, 3133, 3157, 3162, 3173, 3190, 3217
Zero-point energy: 9.442 eV
Entropy at 298.15 K (vibrations below 60 cm^-1 counted as 60): 646.3 J/(mol K)
Rotational constants (GHz): 0.744, 0.107, 0.102

42
C14H21ClF2O4
F 1.934 5.577 3.100
H 1.145 -1.734 -0.034
H -0.641 -3.310 0.341
C 0.460 1.012 0.121
H -1.219 -0.104 -2.527
H -0.331 -5.552 0.163
H -0.928 -1.738 -3.100
H -1.890 -5.139 0.915
H 2.390 3.717 2.563
C 1.098 0.194 -1.004
C 0.685 2.491 -0.147
O 0.981 2.970 -1.204
C 1.007 0.639 1.496
C -0.799 -1.537 -0.946
C -1.032 -2.990 -0.618
H -1.518 1.315 0.963
H 0.369 4.966 -0.169
O 2.011 4.950 0.956
C 0.721 -1.282 -0.935
H -1.474 1.239 -0.788
C -1.658 -3.869 -1.406
O 0.432 3.240 0.964
H -2.063 -3.602 -2.371
H 2.182 0.305 -0.962
Cl 2.753 1.001 1.646
H -1.154 -1.113 1.137
H 0.505 1.197 2.279
O -1.886 -5.182 -1.155
H -1.676 -6.718 0.122
C -1.444 -0.693 0.170
H -2.529 -0.792 0.109
C 0.653 4.635 0.822
C -1.070 0.786 0.120
H 1.172 -1.811 -1.777
C -1.414 -5.666 0.086
F 3.813 5.043 2.151
C -1.387 -1.155 -2.301
H -2.464 -1.330 -2.321
H 0.060 5.101 1.603
H 0.901 -0.424 1.683
H 0.784 0.625 -1.953
C 2.518 4.737 2.208

CO/C=C\[C@]1(C)CC[C@@](CCl)(C(=O)OCOC(F)F)CC1, C14H21ClF2O4:

Frequencies (harmonic, cm-1): 17, 20, 25, 38, 48, 54, 57, 77, 86, 115, 140, 155, 175, 183, 210, 250, 256, 270, 275, 280, 286, 308, 348, 357, 384, 404, 432, 450, 469, 507, 537, 551, 568, 595, 622, 686, 690, 754, 766, 770, 775, 799, 819, 900, 907, 932, 938, 964, 985, 989, 1014, 1021, 1036, 1049, 1066, 1070, 1096, 1110, 1150, 1152, 1156, 1165, 1174, 1184, 1190, 1194, 1212, 1219, 1238, 1257, 1270, 1289, 1304, 1320, 1323, 1337, 1360, 1362, 1369, 1393, 1398, 1403, 1410, 1424, 1435, 1452, 1475, 1481, 1485, 1488, 1495, 1499, 1500, 1506, 1509, 1514, 1533, 1718, 1777, 3015, 3022, 3023, 3032, 3035, 3048, 3065, 3087, 3092, 3093, 3099, 3099, 3111, 3112, 3118, 3126, 3139, 3155, 3158, 3162, 3175
Zero-point energy: 9.408 eV
Entropy at 298.15 K (vibrations below 60 cm^-1 counted as 60): 659.3 J/(mol K)
Rotational constants (GHz): 0.315, 0.183, 0.154

42
C14H21ClF2O4
O 1.518 0.552 2.058
H -0.672 -0.350 1.169
C -1.930 -2.249 -0.163
C 2.092 0.276 3.339
C 0.043 0.490 4.409
H 2.542 -1.407 -1.153
H -3.961 1.598 -3.412
H 0.492 -2.789 -1.338
C -0.870 -0.009 0.149
H -2.927 -1.808 -0.145
C 1.601 0.354 -0.337
Cl 2.843 2.819 -0.111
C -2.011 0.006 -2.710
O -2.543 1.040 -2.004
H 2.249 1.559 -1.998
H -2.220 0.019 -3.775
H 1.363 -0.638 -2.218
O 1.325 0.949 4.288
H -2.424 2.496 -3.479
H 3.095 0.684 3.392
H -1.839 0.486 0.157
C 0.482 -1.893 -0.713
F 0.038 -0.791 4.852
C 1.563 -0.928 -1.184
C 2.605 1.290 -1.007
C -0.917 -1.258 -0.739
H -1.655 -2.526 0.857
C -1.288 -0.982 -2.177
H -0.978 -1.736 -2.892
H 2.099 -0.799 3.505
C 2.186 0.008 1.028
H -0.029 1.356 -1.273
H -0.521 0.529 3.479
C -3.154 2.029 -2.816
O 3.176 -0.663 1.182
H 0.217 1.843 0.395
H -1.971 -3.158 -0.764
H -3.562 2.777 -2.144
H 0.699 -2.221 0.308
F -0.546 1.245 5.335
C 0.207 0.983 -0.273
H 3.580 0.816 -1.076

CO/C=C\[C@]1(C)CC[C@](CCl)(C(=O)OCOC(F)F)CC1, C14H21ClF2O4:

Frequencies (harmonic, cm-1): 15, 22, 27, 33, 45, 63, 70, 74, 84, 118, 146, 153, 160, 192, 209, 229, 252, 259, 274, 295, 303, 331, 356, 382, 390, 412, 436, 452, 486, 505, 519, 530, 593, 618, 669, 688, 735, 743, 759, 764, 781, 797, 798, 861, 904, 927, 929, 961, 970, 982, 993, 998, 1024, 1041, 1056, 1072, 1084, 1091, 1123, 1141, 1152, 1158, 1171, 1184, 1185, 1202, 1205, 1221, 1232, 1252, 1278, 1304, 1313, 1319, 1330, 1338, 1353, 1358, 1369, 1382, 1391, 1406, 1409, 1423, 1432, 1458, 1478, 1486, 1488, 1495, 1499, 1501, 1506, 1506, 1514, 1514, 1516, 1710, 1814, 3022, 3023, 3023, 3028, 3035, 3058, 3069, 3087, 3092, 3099, 3105, 3108, 3112, 3122, 3123, 3150, 3158, 3170, 3175, 3180, 3197
Zero-point energy: 9.417 eV
Entropy at 298.15 K (vibrations below 60 cm^-1 counted as 60): 657.6 J/(mol K)
Rotational constants (GHz): 0.339, 0.168, 0.126

42
C14H21ClF2O4
H 4.467 1.728 0.484
H -3.213 -4.025 1.636
H -2.671 -0.838 2.924
C -3.480 0.031 -1.025
C -1.077 -0.651 -0.898
H -2.435 -3.208 3.007
H -1.747 1.864 -1.815
H -3.392 0.108 -2.110
H -1.106 -0.614 -1.991
H -4.237 0.741 -0.691
H 0.059 1.103 -2.787
H 1.052 -1.039 -0.810
C -2.275 0.226 1.142
H -0.269 2.075 0.860
H -2.168 1.129 1.729
H -4.133 -2.854 2.604
C -0.293 2.094 -0.229
O 2.220 2.044 0.964
Cl 1.651 2.813 -2.706
C 0.328 -0.335 -0.398
C 0.762 1.110 -0.736
C 2.071 1.358 -0.009
O 4.388 -0.155 1.166
O -2.728 -2.098 1.279
F 4.099 -1.993 -0.087
C -1.694 1.753 -0.728
H -3.817 -0.974 -0.774
H -1.342 -1.667 -0.611
C -3.152 -3.096 2.192
C -2.563 -0.871 1.845
C 4.831 -1.403 0.884
H -0.020 3.107 -0.526
F 6.104 -1.379 0.419
H 1.705 0.475 -2.579
H -2.407 2.469 -0.313
H 0.350 -0.447 0.689
H 4.789 -2.001 1.788
O 3.082 0.647 -0.580
C 0.989 1.217 -2.241
C 4.328 0.737 0.070
H 5.077 0.490 -0.675
C -2.133 0.329 -0.362